Proton affinities (computed, isolated molecules, 298.15 K, machine-learned potential, ±0.6 kcal/mol)

COC(=O)c1cnc(F)cn1

ion formed: atom | proton affinity (kcal/mol)
- COC(=O)c1cnc(F)c[nH+]1: N | 207.6
- COC(=[OH+])c1cnc(F)cn1: O | 201.7
- COC(=O)c1c[nH+]c(F)cn1: N | 198.3
- C[OH+]C(=O)c1cnc(F)cn1: O | 183.4

C#CC1CCN(CN)C1

- C#CC1CC[NH+](CN)C1: N | 233.2
- C#CC1CCN(C[NH3+])C1: N | 225.8

CC(=O)NC1COC(C(C)(C)C)C1

- CC(=[OH+])NC1COC(C(C)(C)C)C1: O | 217.9

CC(=O)C(C)Cc1ccccc1

- CC(=[OH+])C(C)Cc1ccccc1: O | 205.6

CC(=O)Nc1cc2cnncc2c(OC(F)(F)F)c1[N+](=O)[O-]

- CC(=O)Nc1cc2cn[nH+]cc2c(OC(F)(F)F)c1[N+](=O)[O-]: N | 223.2
- CC(=O)Nc1cc2c[nH+]ncc2c(OC(F)(F)F)c1[N+](=O)[O-]: N | 221.4
- CC(=[OH+])Nc1cc2cnncc2c(OC(F)(F)F)c1[N+](=O)[O-]: O | 197.6

C=Cc1c(Cl)ncc(C(C)=O)c1O

- C=Cc1c(Cl)[nH+]cc(C(C)=O)c1O: N | 219.7
- C=Cc1c(Cl)ncc(C(C)=[OH+])c1O: O | 203.0

CN(c1cc2c(cn1)OCC2)c1ccn[nH]1

- CN(c1cc2c(cn1)OCC2)c1cc[nH+][nH]1: N | 236.9
- CN(c1ccn[nH]1)c1cc2c(c[nH+]1)OCC2: N | 230.9
- C[NH+](c1cc2c(cn1)OCC2)c1ccn[nH]1: N | 214.2
- CN(c1cc2c(cn1)[OH+]CC2)c1ccn[nH]1: O | 187.7

COC(=O)c1nc([N+](=O)[O-])cs1

- COC(=O)c1[nH+]c([N+](=O)[O-])cs1: N | 204.0
- COC(=[OH+])c1nc([N+](=O)[O-])cs1: O | 194.7
- C[OH+]C(=O)c1nc([N+](=O)[O-])cs1: O | 177.0